A molecule relaxed and distorted: calculated positions (Å); atoms in the order of the SMILES, hydrogens last

C#CC/C=C/N=[N+]=[N-]

Relaxed:
{"atoms": ["C", "C", "C", "C", "C", "N", "N", "N", "H", "H", "H", "H", "H"],
 "positions": [[1.57, 1.59, -1.52], [1.55, 0.54, -0.92], [1.51, -0.72, -0.19], [0.2, -1.0, 0.49], [-0.86, -0.19, 0.45], [-2.05, -0.54, 1.12], [-2.97, 0.28, 1.02], [-3.88, 0.95, 1.0], [1.6, 2.51, -2.06], [1.74, -1.53, -0.88], [2.31, -0.72, 0.55], [0.12, -1.93, 1.04], [-0.84, 0.75, -0.09]]}

0.70 eV higher:
{"atoms": ["C", "C", "C", "C", "C", "N", "N", "N", "H", "H", "H", "H", "H"],
 "positions": [[1.58, 1.54, -1.52], [1.53, 0.5, -0.9], [1.51, -0.71, -0.14], [0.17, -1.02, 0.49], [-0.85, -0.13, 0.42], [-2.06, -0.51, 1.16], [-2.94, 0.3, 1.07], [-3.91, 1.02, 1.04], [1.62, 2.53, -2.02], [1.63, -1.46, -0.89], [2.4, -0.72, 0.59], [0.09, -1.89, 1.01], [-0.86, 0.74, -0.11]]}